Vibrations, calculated (gas phase, harmonic)

CN[C@@H]1CNCC[C@@H](NN)C[C@H]1C(=O)Nc1ccccc1C(=O)O, C16H25N5O3

Harmonic vibrations (cm^-1): 16, 29, 35, 43, 75, 88, 95, 103, 112, 122, 142, 158, 167, 204, 216, 235, 251, 257, 271, 289, 309, 326, 328, 356, 362, 389, 410, 426, 440, 466, 476, 515, 524, 536, 544, 559, 572, 593, 649, 699, 703, 721, 726, 742, 763, 773, 787, 813, 821, 837, 866, 877, 884, 904, 928, 956, 968, 985, 989, 1004, 1015, 1035, 1059, 1069, 1088, 1093, 1094, 1106, 1135, 1151, 1157, 1164, 1165, 1179, 1188, 1190, 1194, 1212, 1227, 1256, 1271, 1274, 1282, 1297, 1298, 1319, 1330, 1332, 1336, 1346, 1355, 1366, 1387, 1390, 1399, 1407, 1419, 1420, 1463, 1481, 1485, 1487, 1489, 1492, 1498, 1504, 1507, 1512, 1514, 1531, 1576, 1637, 1655, 1691, 1734, 1754, 2963, 2980, 3001, 3012, 3020, 3028, 3035, 3044, 3064, 3076, 3080, 3083, 3099, 3126, 3189, 3208, 3229, 3260, 3426, 3501, 3515, 3532, 3562, 3579, 3778
Zero-point energy: 1106 kJ/mol
Entropy at 298.15 K (vibrations below 60 cm^-1 counted as 60): 663.7 J/(mol K)
Rotational constants (GHz): 0.363, 0.146, 0.119

CN[C@@H]1CNCC[C@H](NN)C[C@@H]1C(=O)Nc1ccccc1C(=O)O, C16H25N5O3

Harmonic vibrations (cm^-1): 13, 22, 24, 47, 62, 77, 86, 98, 113, 129, 144, 164, 176, 187, 210, 235, 247, 248, 263, 281, 295, 313, 325, 332, 348, 391, 407, 426, 427, 452, 492, 517, 543, 561, 580, 588, 611, 646, 694, 710, 720, 740, 754, 771, 783, 797, 809, 814, 822, 837, 848, 884, 887, 905, 925, 945, 955, 969, 984, 987, 1014, 1020, 1042, 1054, 1073, 1078, 1088, 1100, 1116, 1150, 1157, 1162, 1173, 1180, 1182, 1200, 1202, 1209, 1232, 1239, 1268, 1275, 1285, 1302, 1305, 1320, 1321, 1324, 1332, 1350, 1357, 1372, 1384, 1391, 1397, 1408, 1415, 1423, 1458, 1477, 1484, 1486, 1494, 1500, 1505, 1507, 1508, 1510, 1516, 1526, 1567, 1626, 1652, 1671, 1733, 1776, 2931, 2948, 2971, 3008, 3022, 3026, 3063, 3065, 3067, 3077, 3080, 3095, 3122, 3135, 3186, 3206, 3230, 3267, 3363, 3448, 3467, 3516, 3563, 3588, 3781
Zero-point energy: 1105 kJ/mol
Entropy at 298.15 K (vibrations below 60 cm^-1 counted as 60): 666.8 J/(mol K)
Rotational constants (GHz): 0.383, 0.140, 0.131

CN(C)c1cc(CNc2cccs2)c2ccncc2c1Cl, C16H16ClN3S

Harmonic vibrations (cm^-1): 15, 22, 39, 52, 84, 96, 110, 128, 160, 197, 202, 229, 234, 282, 310, 322, 324, 358, 364, 382, 391, 417, 468, 482, 516, 523, 549, 555, 586, 609, 622, 669, 687, 691, 694, 715, 733, 762, 794, 806, 822, 838, 862, 882, 906, 906, 950, 973, 980, 988, 1042, 1058, 1064, 1078, 1080, 1085, 1100, 1123, 1177, 1180, 1196, 1220, 1245, 1254, 1257, 1292, 1296, 1325, 1359, 1380, 1386, 1391, 1415, 1438, 1447, 1470, 1480, 1482, 1493, 1498, 1506, 1507, 1509, 1530, 1536, 1589, 1591, 1638, 1655, 2961, 2972, 3070, 3080, 3089, 3118, 3129, 3158, 3181, 3191, 3198, 3199, 3206, 3224, 3257, 3537
Zero-point energy: 767 kJ/mol
Entropy at 298.15 K (vibrations below 60 cm^-1 counted as 60): 587.4 J/(mol K)
Rotational constants (GHz): 0.348, 0.225, 0.161

C#CCOC(=N)CC(C)C, C8H13NO

Harmonic vibrations (cm^-1): 29, 62, 77, 95, 146, 195, 230, 253, 288, 315, 321, 375, 402, 426, 529, 601, 641, 682, 701, 841, 866, 894, 928, 939, 977, 983, 994, 1021, 1051, 1125, 1136, 1158, 1204, 1255, 1263, 1310, 1366, 1379, 1384, 1410, 1425, 1435, 1476, 1494, 1501, 1501, 1512, 1515, 1706, 2188, 3026, 3028, 3039, 3056, 3066, 3092, 3098, 3106, 3108, 3113, 3116, 3465, 3530
Zero-point energy: 517 kJ/mol
Entropy at 298.15 K (vibrations below 60 cm^-1 counted as 60): 446.0 J/(mol K)
Rotational constants (GHz): 2.151, 0.672, 0.584

CC(=O)C[C@@H]1CCC=C[C@H]1Br, C9H13BrO

Harmonic vibrations (cm^-1): 30, 65, 72, 100, 113, 176, 205, 251, 300, 344, 354, 400, 472, 491, 535, 608, 636, 740, 756, 802, 842, 887, 915, 954, 964, 991, 993, 1014, 1066, 1109, 1114, 1138, 1168, 1184, 1203, 1228, 1247, 1277, 1293, 1334, 1370, 1380, 1383, 1398, 1419, 1425, 1456, 1475, 1483, 1486, 1495, 1694, 1773, 3015, 3018, 3028, 3045, 3055, 3063, 3073, 3075, 3105, 3115, 3164, 3165, 3190
Zero-point energy: 531 kJ/mol
Entropy at 298.15 K (vibrations below 60 cm^-1 counted as 60): 457.7 J/(mol K)
Rotational constants (GHz): 0.926, 0.574, 0.382

C=C(C)/C=C/C=C\NC(C)=O, C9H13NO

Harmonic vibrations (cm^-1): 31, 39, 44, 61, 123, 168, 187, 197, 216, 234, 322, 417, 427, 452, 498, 526, 558, 609, 625, 668, 707, 788, 862, 866, 906, 960, 976, 991, 999, 1006, 1037, 1057, 1068, 1075, 1185, 1252, 1273, 1300, 1335, 1353, 1403, 1411, 1421, 1450, 1477, 1490, 1496, 1505, 1520, 1642, 1675, 1701, 1768, 3033, 3056, 3094, 3133, 3134, 3143, 3147, 3150, 3159, 3186, 3235, 3238, 3660
Zero-point energy: 531 kJ/mol
Entropy at 298.15 K (vibrations below 60 cm^-1 counted as 60): 471.4 J/(mol K)
Rotational constants (GHz): 2.928, 0.365, 0.326